Calculated hydration of the carbonyl group with O by substituent (isolated molecules, 298.15 K, machine-learned potential, ±0.02 eV):

{"substituent": "H", "molecule": "CSC(=O)CC=O", "product": "CSC(=O)CC(O)O", "reaction_enthalpy_ev": -0.459}
{"substituent": "tert-butyl", "molecule": "CSC(=O)CC(=O)C(C)(C)C", "product": "CSC(=O)CC(O)(O)C(C)(C)C", "reaction_enthalpy_ev": -0.399}
{"substituent": "methyl", "molecule": "CSC(=O)CC(C)=O", "product": "CSC(=O)CC(C)(O)O", "reaction_enthalpy_ev": -0.386}
{"substituent": "vinyl", "molecule": "C=CC(=O)CC(=O)SC", "product": "C=CC(O)(O)CC(=O)SC", "reaction_enthalpy_ev": -0.314}
{"substituent": "isopropenyl", "molecule": "C=C(C)C(=O)CC(=O)SC", "product": "C=C(C)C(O)(O)CC(=O)SC", "reaction_enthalpy_ev": -0.277}
{"substituent": "2-furyl", "molecule": "CSC(=O)CC(=O)c1ccco1", "product": "CSC(=O)CC(O)(O)c1ccco1", "reaction_enthalpy_ev": -0.255}